**Proton affinities, computed (gas phase, 298.15 K, machine-learned potential, ±0.02 eV)**

**CCn1nnnc1C#N**

ion formed        atom  proton affinity (eV)
CCn1n[nH+]nc1C#N  N     8.556
CCn1nn[nH+]c1C#N  N     8.520
CCn1[nH+]nnc1C#N  N     7.897
CCn1nnnc1C#[NH+]  N     7.528

**CN(B(O)O)C1CCC1**

ion formed            atom  proton affinity (eV)
C[NH+](B(O)O)C1CCC1   N     9.548
CN(B(O)[OH2+])C1CCC1  O     8.259

**CN(C)C#CC1CN1C**

ion formed          atom  proton affinity (eV)
CN(C)C#CC1C[NH+]1C  N     10.074
CN1CC1C#C[NH+](C)C  N     9.247

**CN(C)C1(C#N)CC1F**

ion formed            atom  proton affinity (eV)
C[NH+](C)C1(C#N)CC1F  N     9.189
CN(C)C1(C#[NH+])CC1F  N     8.366

**CN(C)C1(C)CC1N**

ion formed           atom  proton affinity (eV)
C[NH+](C)C1(C)CC1N   N     10.333
CN(C)C1(C)CC1[NH3+]  N     9.941

**CN(C)C1(C)CCC1**

ion formed          atom  proton affinity (eV)
C[NH+](C)C1(C)CCC1  N     10.126

**CN(C)C1(F)CCC1**

ion formed          atom  proton affinity (eV)
C[NH+](C)C1(F)CCC1  N     9.611

**CN(C)C1(F)OCCS1**

ion formed           atom  proton affinity (eV)
C[NH+](C)C1(F)OCCS1  N     9.598